## Conformers of C/C(F)=C\S, computed (isolated molecules, atoms numbered as in the SMILES, hydrogens last, ±0.004 eV)

conformer: shape | energy above the lowest (eV)
- 1: C2-C4-S5-H10 -126° | 0.000
- 2: C2-C4-S5-H10 -180° | 0.044